Geometry and vibrations (calculated, gas phase, Å, at the energy minimum):

**O=Cc1ccncc1, C6H5NO**

Vibrational wavenumbers, cm⁻¹: 106, 212, 222, 383, 432, 477, 652, 674, 741, 818, 848, 896, 984, 1005, 1009, 1022, 1082, 1097, 1220, 1242, 1260, 1351, 1416, 1444, 1526, 1615, 1643, 1763, 2945, 3178, 3184, 3194, 3215
Zero-point energy: 256 kJ/mol
Entropy at 298.15 K (vibrations below 60 cm^-1 counted as 60): 333.9 J/(mol K)
Rotational constants (GHz): 5.565, 1.569, 1.224

13
O=Cc1ccncc1 C6H5NO
C -0.83 1.66 -1.06
H -2.11 -0.08 0.58
N 0.83 -1.65 1.07
H 2.63 -1.15 0.23
C -1.05 -0.28 0.48
C 1.10 0.21 -0.43
H -1.92 1.82 -0.90
O -0.20 2.38 -1.79
C -0.47 -1.35 1.15
C -0.25 0.51 -0.33
C 1.59 -0.88 0.28
H 1.75 0.81 -1.05
H -1.07 -1.99 1.79

**C#CC=S, C3H2S**

Vibrational wavenumbers, cm⁻¹: 187, 309, 499, 638, 676, 843, 907, 1120, 1349, 2138, 3118, 3459
Zero-point energy: 91 kJ/mol
Entropy at 298.15 K (vibrations below 60 cm^-1 counted as 60): 285.9 J/(mol K)
Rotational constants (GHz): 42.423, 3.118, 2.904

6
C#CC=S C3H2S
S 2.19 0.76 0.41
C -0.36 0.04 -0.04
H -2.56 0.56 -0.26
C -1.53 0.30 -0.16
C 1.01 -0.30 0.09
H 1.25 -1.36 -0.04

**C=C(C)C=S, C4H6S**

Vibrational wavenumbers, cm⁻¹: 140, 178, 234, 402, 448, 505, 691, 813, 889, 944, 974, 1034, 1068, 1108, 1325, 1362, 1416, 1454, 1480, 1497, 1654, 3048, 3097, 3116, 3140, 3147, 3241
Zero-point energy: 230 kJ/mol
Entropy at 298.15 K (vibrations below 60 cm^-1 counted as 60): 319.2 J/(mol K)
Rotational constants (GHz): 8.692, 2.569, 2.007

11
C=C(C)C=S C4H6S
C -0.08 0.02 -0.16
C 0.86 -0.67 0.78
H 1.35 -1.50 0.28
C -0.84 1.17 0.30
H 0.27 -1.22 -1.85
H 0.32 -1.04 1.65
S -0.77 1.82 1.79
H -0.95 0.15 -2.08
H 1.61 0.03 1.15
H -1.50 1.61 -0.44
C -0.26 -0.37 -1.43

**CC(=O)C=S, C3H4OS**

Vibrational wavenumbers, cm⁻¹: 78, 122, 231, 461, 486, 498, 782, 830, 1005, 1046, 1086, 1269, 1324, 1403, 1467, 1476, 1738, 3057, 3127, 3129, 3173
Zero-point energy: 166 kJ/mol
Entropy at 298.15 K (vibrations below 60 cm^-1 counted as 60): 324.1 J/(mol K)
Rotational constants (GHz): 9.093, 2.571, 2.029

9
CC(=O)C=S C3H4OS
H 0.30 -0.84 -2.18
O -1.65 -0.47 -0.68
S 2.17 -0.19 -0.87
H 0.18 1.40 0.95
C -0.28 0.42 1.06
H -1.22 0.50 1.60
H 0.43 -0.19 1.62
C -0.54 -0.18 -0.29
C 0.61 -0.45 -1.22

**CP(C)C=S, C3H7PS**

Vibrational wavenumbers, cm⁻¹: 95, 165, 175, 195, 242, 269, 349, 654, 706, 745, 786, 833, 893, 915, 969, 1069, 1266, 1317, 1333, 1459, 1462, 1476, 1479, 3036, 3038, 3062, 3128, 3129, 3132, 3147
Zero-point energy: 242 kJ/mol
Entropy at 298.15 K (vibrations below 60 cm^-1 counted as 60): 352.7 J/(mol K)
Rotational constants (GHz): 5.625, 1.919, 1.621

12
CP(C)C=S C3H7PS
H -0.43 -1.56 -1.62
C 0.11 -0.87 1.33
S 0.40 2.67 -0.90
H -0.07 -0.46 2.32
H -0.09 2.04 1.32
C -0.12 1.69 0.29
H -0.59 0.07 -2.30
H 1.17 -0.84 1.11
H -0.23 -1.91 1.33
P -0.88 0.07 0.10
H 0.91 -0.39 -1.50
C -0.17 -0.51 -1.48

**C[S@](=O)C=S, C2H4OS2**

Vibrational wavenumbers, cm⁻¹: 61, 198, 208, 290, 321, 350, 652, 703, 785, 953, 976, 1077, 1125, 1246, 1325, 1455, 1470, 3051, 3097, 3165, 3169
Zero-point energy: 154 kJ/mol
Entropy at 298.15 K (vibrations below 60 cm^-1 counted as 60): 338.5 J/(mol K)
Rotational constants (GHz): 7.171, 1.963, 1.652

9
C[S@](=O)C=S C2H4OS2
H 1.27 -1.67 0.57
H -0.69 2.03 -0.77
C 0.49 -0.93 0.64
S -2.42 0.51 -0.09
O 1.63 0.75 -1.07
H 0.73 -0.19 1.41
H -0.48 -1.39 0.83
C -0.96 0.99 -0.56
S 0.43 -0.10 -0.95